A relaxed molecule, calculated positions (Å). Atoms in the order of the SMILES, hydrogens last

**C[S@](=O)c1ccnc([Si](C)(C)C)n1**

atom x y z
C1 -3.289 -0.336 -1.788
S2 -3.608 -0.268 -0.020
O3 -4.662 0.747 0.208
C4 -2.044 0.528 0.387
C5 -2.059 1.773 0.989
C6 -0.810 2.286 1.312
N7 0.325 1.633 1.061
C8 0.228 0.427 0.471
Si9 1.828 -0.540 0.142
C10 1.530 -1.632 -1.337
C11 2.170 -1.561 1.664
C12 3.193 0.685 -0.163
N13 -0.936 -0.158 0.128
H14 -4.134 -0.850 -2.239
H15 -3.216 0.684 -2.160
H16 -2.367 -0.889 -1.949
H17 -2.990 2.286 1.178
H18 -0.714 3.254 1.787
H19 1.287 -1.038 -2.218
H20 2.415 -2.228 -1.566
H21 0.699 -2.310 -1.150
H22 1.352 -2.254 1.860
H23 3.085 -2.143 1.544
H24 2.290 -0.923 2.541
H25 2.983 1.299 -1.041
H26 3.305 1.353 0.689
H27 4.143 0.174 -0.329